## Electron affinities of radicals, computed (gas phase, 298.15 K, from a machine-learned potential, ±2 kJ/mol)

radical: anion, electron affinity (kJ/mol)
[O]N=Cc1nnn(CC(O)NCc2ccc3nc[nH]c3c2)n1: [O-]N=Cc1nnn(CC(O)NCc2ccc3nc[nH]c3c2)n1, 300
[O]C(Cn1nnc(C=NO)n1)NCc1ccc2nc[nH]c2c1: [O-]C(Cn1nnc(C=NO)n1)NCc1ccc2nc[nH]c2c1, 299
ON=Cc1nnn(CC(O)[N]Cc2ccc3nc[nH]c3c2)n1: ON=Cc1nnn(CC(O)[N-]Cc2ccc3nc[nH]c3c2)n1, 237
ON=Cc1nnn(CC(O)NCc2ccc3c(c2)[N]C=N3)n1: ON=Cc1nnn(CC(O)NCc2ccc3nc[n-]c3c2)n1, 338
[C]#Cc1nc(O)cc(C(C)(C)C)n1: [C-]#Cc1nc(O)cc(C(C)(C)C)n1, 343
C#Cc1nc([O])cc(C(C)(C)C)n1: C#Cc1nc([O-])cc(C(C)(C)C)n1, 349
[C]#Cc1cccc(C(C)(C)C)c1: [C-]#Cc1cccc(C(C)(C)C)c1, 304
[C]#CC1CC(SC)OC1=O: [C-]#CC1CC(SC)OC1=O, 336
C#C[C]1CC(SC)OC1=O: C#C[C-]1CC(SC)OC1=O, 216